Calculated positions (Å) and forces (kcal/mol/Å, ±0.2), distorted molecules. Atoms in the order of the SMILES, hydrogens last

CC(C)C[C@](N)(C#N)OC(F)(F)F:

Energy above the relaxed shape: 81.8 kcal/mol

atom,x (Å),y (Å),z (Å),Fx (kcal/mol/Å),Fy (kcal/mol/Å),Fz (kcal/mol/Å)
C1,-1.534,-2.509,0.524,124.5,12.0,-21.9
C2,-1.205,-1.082,0.082,-93.5,14.3,-17.7
C3,-1.634,-0.879,-1.408,36.7,34.9,44.0
C4,0.188,-0.742,0.293,-2.7,58.6,84.6
C5,0.496,0.774,0.180,55.1,16.0,-34.9
N6,-0.435,1.773,0.705,23.0,-50.3,12.1
C7,0.846,1.084,-1.323,5.4,-77.7,488.6
N8,0.727,1.261,-2.342,-35.1,76.5,-442.3
O9,1.926,0.829,0.924,-51.8,31.2,-49.0
C10,2.698,1.879,0.522,66.2,-36.4,71.3
F11,3.648,1.960,1.443,-0.7,16.9,101.9
F12,2.225,3.055,0.321,-66.6,43.8,7.2
F13,3.533,1.731,-0.421,15.3,-53.4,-146.6
H14,-1.179,-2.541,1.556,-1.2,-15.9,-0.4
H15,-2.520,-2.737,0.480,-65.7,-17.9,-10.3
H16,-0.842,-3.148,-0.169,-35.8,9.2,34.2
H17,-1.873,-0.444,0.765,21.4,-8.9,-25.9
H18,-1.721,0.171,-1.655,16.0,8.2,-2.3
H19,-2.617,-1.144,-1.479,-56.4,-37.1,-13.6
H20,-0.940,-1.371,-2.065,-1.3,-7.4,-9.8
H21,0.814,-1.304,-0.342,27.2,-13.1,-6.0
H22,0.316,-0.853,1.423,16.8,-13.9,-32.4
H23,-0.002,2.676,0.616,0.1,7.5,-1.5
H24,-0.578,1.591,1.725,3.1,3.0,-29.2

Bond to hydrogen, length, relaxed length, force on H away from its neighbour:
C1–H14 1.092 1.090 -0.3
C1–H15 1.013 1.090 68.4
C1–H16 1.169 1.091 -46.5
C2–H17 1.149 1.093 -32.8
C3–H18 1.082 1.087 7.2
C3–H19 1.021 1.089 64.9
C3–H20 1.075 1.092 8.5
C4–H21 1.054 1.091 26.8
C4–H22 1.143 1.092 -28.8
N6–H23 1.005 1.009 6.9
N6–H24 1.046 1.010 -29.4

C/C=C\C=C\c1ccc(C#N)cc1:

Energy above the relaxed shape: 38.5 kcal/mol

atom,x (Å),y (Å),z (Å),Fx (kcal/mol/Å),Fy (kcal/mol/Å),Fz (kcal/mol/Å)
C1,1.387,2.074,-3.509,48.1,-45.8,3.0
C2,2.472,1.886,-2.449,-18.8,2.1,-13.1
C3,2.325,1.267,-1.264,-39.2,15.3,-21.2
C4,0.998,0.735,-0.795,64.9,-5.5,23.5
C5,0.958,0.143,0.403,20.4,-1.4,10.5
C6,-0.112,-0.590,1.034,-89.6,51.1,-94.9
C7,-1.477,-0.531,0.387,60.4,-21.8,29.5
C8,-2.528,-1.192,1.008,12.9,58.5,-76.6
C9,-2.289,-1.715,2.222,-89.0,-89.0,109.7
C10,-3.566,-2.439,2.902,136.0,78.8,-71.3
N11,-4.391,-2.981,3.443,-71.7,-44.4,43.2
C12,-1.126,-1.766,2.944,58.7,33.5,-30.6
C13,-0.006,-1.114,2.230,7.8,-53.4,120.4
H14,1.327,3.069,-3.791,-3.5,46.1,-10.7
H15,1.713,1.518,-4.419,-10.1,5.8,13.1
H16,0.437,1.738,-3.186,-20.1,-9.1,4.7
H17,3.434,2.301,-2.720,2.7,-2.3,2.0
H18,3.213,1.270,-0.653,-5.4,-10.1,13.7
H19,0.132,0.681,-1.370,-20.3,7.3,-32.4
H20,1.863,0.207,0.987,5.6,-3.5,4.5
H21,-1.484,-0.006,-0.559,-15.7,-4.6,1.8
H22,-3.511,-1.139,0.544,3.9,-7.3,8.6
H23,-0.942,-2.180,3.958,-14.6,6.8,-25.0
H24,0.974,-1.017,2.769,-23.3,-7.1,-12.4

Bond to hydrogen, length, relaxed length, force on H away from its neighbour:
C1–H14 1.036 1.090 47.4
C1–H15 1.115 1.091 -16.5
C1–H16 1.058 1.086 22.4
C2–H17 1.082 1.084 1.0
C3–H18 1.078 1.085 3.3
C4–H19 1.041 1.081 34.4
C5–H20 1.079 1.086 6.9
C7–H21 1.082 1.081 -3.7
C8–H22 1.088 1.080 -7.5
C12–H23 1.111 1.080 -27.8
C13–H24 1.123 1.082 -26.9